## Bond lengths and angles, calculated (isolated molecules, atoms numbered as in the SMILES, hydrogens last)

### CO[C@H]1[C@H]2[C@H](CC[C@@H]2C#N)C[C@H]1C(=O)NCN

bond,length (Å)
C1-O2,1.416
O2-C3,1.422
C3-C4,1.535
C4-C5,1.559
C5-C6,1.537
C6-C7,1.525
C7-C8,1.533
C8-C9,1.460
C9#N10,1.157
C5-C11,1.533
C11-C12,1.535
C12-C13,1.518
C13=O14,1.225
C13-N15,1.349
N15-C16,1.457
C16-N17,1.443
C12-C3,1.531
C8-C4,1.544

angle,value (degrees)
C1-O2-C3,112.3
O2-C3-C4,110.3
O2-C3-C12,110.1
C4-C3-C12,102.7
C3-C4-C5,106.3
C3-C4-C8,114.0
C5-C4-C8,105.3
C4-C5-C6,105.2
C4-C5-C11,105.4
C6-C5-C11,114.5
C5-C6-C7,104.6
C6-C7-C8,101.6
C7-C8-C9,114.8
C7-C8-C4,104.1

### CO[C@H]1[C@H](C(=O)O)[C@H](NC(C)=O)N1[C@H](O)c1[nH]nnc1Cl

bond,length (Å)
C1-O2,1.420
O2-C3,1.411
C3-C4,1.557
C4-C5,1.497
C5=O6,1.202
C5-O7,1.352
C4-C8,1.554
C8-N9,1.424
N9-C10,1.368
C10-C11,1.503
C10=O12,1.220
C8-N13,1.471
N13-C14,1.443
C14-O15,1.413
C14-C16,1.490
C16:N17,1.347
N17:N18,1.337
N18:N19,1.309
N19:C20,1.351
C20-Cl21,1.703
N13-C3,1.444
C20:C16,1.372

angle,value (degrees)
C1-O2-C3,112.0
O2-C3-C4,112.4
O2-C3-N13,111.8
C4-C3-N13,89.3
C3-C4-C5,114.5
C3-C4-C8,85.4
C5-C4-C8,118.8
C4-C5-O6,124.5
C4-C5-O7,113.0
O6-C5-O7,122.4
C4-C8-N9,120.2
C4-C8-N13,88.4
N9-C8-N13,115.9
C8-N9-C10,121.5

### CO[C@H]1[C@H](C(=O)c2nnn[nH]2)[C@H](O)CCN[C@@H]1C(=O)O

bond,length (Å)
C1-O2,1.431
O2-C3,1.432
C3-C4,1.526
C4-C5,1.508
C5=O6,1.212
C5-C7,1.484
C7:N8,1.316
N8:N9,1.357
N9:N10,1.295
N10:N11,1.335
C4-C12,1.554
C12-O13,1.409
C12-C14,1.532
C14-C15,1.529
C15-N16,1.461
N16-C17,1.451
C17-C18,1.530
C18=O19,1.201
C18-O20,1.335
C17-C3,1.538
N11:C7,1.339

angle,value (degrees)
C1-O2-C3,113.7
O2-C3-C4,106.8
O2-C3-C17,111.1
C4-C3-C17,111.4
C3-C4-C5,109.4
C3-C4-C12,117.7
C5-C4-C12,107.4
C4-C5-O6,125.1
C4-C5-C7,116.6
O6-C5-C7,118.2
C5-C7-N8,128.6
C5-C7-N11,123.1
N8-C7-N11,108.3
C7-N8-N9,105.7

### CO[C@H]1[C@H](C(=O)c2nnn[nH]2)[C@@H](O)CCN[C@@H]1C(=O)O

bond,length (Å)
C1-O2,1.420
O2-C3,1.432
C3-C4,1.539
C4-C5,1.515
C5=O6,1.212
C5-C7,1.482
C7:N8,1.316
N8:N9,1.357
N9:N10,1.294
N10:N11,1.337
C4-C12,1.549
C12-O13,1.424
C12-C14,1.522
C14-C15,1.525
C15-N16,1.454
N16-C17,1.443
C17-C18,1.540
C18=O19,1.202
C18-O20,1.331
C17-C3,1.537
N11:C7,1.337

angle,value (degrees)
C1-O2-C3,115.5
O2-C3-C4,108.7
O2-C3-C17,106.3
C4-C3-C17,115.0
C3-C4-C5,110.0
C3-C4-C12,119.1
C5-C4-C12,105.1
C4-C5-O6,123.7
C4-C5-C7,117.6
O6-C5-C7,118.6
C5-C7-N8,128.3
C5-C7-N11,123.4
N8-C7-N11,108.3
C7-N8-N9,105.7